**Calculated reaction energies (isolated molecules, 298.15 K, machine-learned potential, ±3 kJ/mol)**

{"reaction": "C=CSC(C=C)C=C + methane, C ⇌ propene, C=CC + C=CCSC=C", "type": "exchange of groups with methane", "delta_h_kj_per_mol": 12, "delta_g_kj_per_mol": 3, "log10_k": -0.5}
{"reaction": "C=CSC(C=C)C=C + chlorine, ClCl ⇌ C=CSC(Cl)(C=C)C=C + hydrogen chloride, Cl", "type": "chlorination of a saturated carbon", "delta_h_kj_per_mol": -118, "delta_g_kj_per_mol": -114, "log10_k": 20.0}
{"reaction": "C=CSC(C=C)C=C + hydrogen peroxide, OO ⇌ C=CC(C=C)S(=O)C=C + water, O", "type": "oxidation of the sulfur atom with hydrogen peroxide", "delta_h_kj_per_mol": -212, "delta_g_kj_per_mol": -205, "log10_k": 35.9}
{"reaction": "C=CSC(C=C)C=C + water, O ⇌ C=CC(C=C)SC(C)O", "type": "addition of water to the C=C bond", "delta_h_kj_per_mol": -53, "delta_g_kj_per_mol": -6, "log10_k": 1.0}
{"reaction": "C=CSC(C=C)C=O + hydrogen peroxide, OO ⇌ C=CC(C=O)S(=O)C=C + water, O", "type": "oxidation of the sulfur atom with hydrogen peroxide", "delta_h_kj_per_mol": -204, "delta_g_kj_per_mol": -199, "log10_k": 34.9}
{"reaction": "C=CSC(C=C)C=O + 1,3-butadiene, C=CC=C ⇌ C=CC(C=O)SC1CC=CCC1", "type": "Diels-Alder reaction with 1,3-butadiene", "delta_h_kj_per_mol": -166, "delta_g_kj_per_mol": -103, "log10_k": 18.0}
{"reaction": "C=CSC(C=C)C=O + water, O ⇌ C=CSC(C=O)CCO", "type": "addition of water to the C=C bond", "delta_h_kj_per_mol": -47, "delta_g_kj_per_mol": 1, "log10_k": -0.1}
{"reaction": "C=CSC(C=C)C=O + hydrogen peroxide, OO ⇌ C=CSC(C=C)C(=O)O + water, O", "type": "oxidation of the C(=O)-H group with hydrogen peroxide", "delta_h_kj_per_mol": -364, "delta_g_kj_per_mol": -357, "log10_k": 62.6}